Calculated positions (Å) and forces (eV/Å, ±0.009), one bond to hydrogen stretched or pressed. Atoms in the order of the SMILES, hydrogens last

| molecule | bond | relaxed length (Å) | length (Å) | force on H, away from its neighbour (eV/Å) | energy above the relaxed shape (eV) |
| --- | --- | --- | --- | --- | --- |
| COC[C@H](C#N)c1ccccc1 | C1–H14 | 1.093 | 1.312 | -3.781 | 0.508 |
| NC(=O)[C@H]1CCC[C@@H](OO)C1 | N1–H13 | 1.004 | 0.883 | 8.302 | 0.437 |
| N#Cc1ccc([C@H]2CC[C@H](C(=O)O)C2=O)cc1 | C4–H18 | 1.080 | 0.951 | 6.732 | 0.384 |

COC[C@H](C#N)c1ccccc1

Positions:
C1 0.958 -3.127 -0.184
O2 0.633 -1.951 0.525
C3 -0.733 -1.652 0.424
C4 -0.953 -0.288 1.084
C5 -2.396 -0.058 1.199
N6 -3.542 0.091 1.257
C7 -0.259 0.824 0.327
C8 1.053 1.156 0.655
C9 1.729 2.136 -0.063
C10 1.097 2.789 -1.116
C11 -0.213 2.460 -1.446
C12 -0.890 1.482 -0.726
H13 0.407 -3.988 0.204
H14 0.690 -2.992 -1.461
H15 2.024 -3.295 -0.057
H16 -1.337 -2.415 0.929
H17 -1.048 -1.602 -0.625
H18 -0.545 -0.343 2.095
H19 1.546 0.639 1.466
H20 2.745 2.390 0.201
H21 1.620 3.554 -1.670
H22 -0.712 2.971 -2.258
H23 -1.916 1.243 -0.973

Forces:
C1 -0.694 0.587 -2.971
O2 0.064 -0.286 -0.329
C3 -0.076 0.000 0.018
C4 -0.005 0.005 0.015
C5 -0.018 -0.004 -0.007
N6 0.030 0.002 0.001
C7 -0.017 0.024 -0.016
C8 -0.001 -0.003 -0.016
C9 -0.003 0.000 0.016
C10 0.000 -0.003 0.002
C11 -0.025 -0.005 0.005
C12 0.042 0.005 0.020
H13 -0.078 0.063 -0.220
H14 0.774 -0.440 3.675
H15 -0.040 0.064 -0.190
H16 0.006 0.010 -0.008
H17 0.041 -0.014 0.000
H18 0.000 0.004 0.018
H19 0.009 -0.002 0.003
H20 0.000 -0.004 -0.002
H21 0.006 0.005 -0.010
H22 0.002 -0.005 0.007
H23 -0.014 -0.003 -0.012

NC(=O)[C@H]1CCC[C@@H](OO)C1

Positions:
N1 -3.219 0.108 0.903
C2 -2.323 -0.143 -0.088
O3 -2.665 -0.306 -1.244
C4 -0.868 -0.207 0.337
C5 -0.294 -1.585 0.004
C6 1.192 -1.653 0.335
C7 1.969 -0.554 -0.383
C8 1.392 0.808 -0.040
O9 2.172 1.738 -0.783
O10 1.821 3.063 -0.302
C11 -0.082 0.887 -0.389
H12 -2.934 0.239 1.852
H13 -4.076 0.153 0.694
H14 -0.794 -0.043 1.417
H15 -0.450 -1.764 -1.063
H16 -0.842 -2.360 0.543
H17 1.332 -1.550 1.415
H18 1.592 -2.628 0.057
H19 3.025 -0.579 -0.115
H20 1.899 -0.696 -1.464
H21 1.541 1.016 1.025
H22 1.411 3.429 -1.093
H23 -0.205 0.747 -1.465
H24 -0.475 1.871 -0.128

Forces:
N1 7.855 -0.409 1.934
C2 0.164 -0.010 0.028
O3 -0.017 0.016 0.058
C4 -0.024 -0.013 -0.038
C5 0.011 -0.023 -0.012
C6 -0.016 0.009 0.004
C7 0.002 0.030 0.004
C8 0.029 -0.026 -0.014
O9 -0.001 -0.015 0.001
O10 -0.007 0.019 0.004
C11 -0.019 0.023 -0.014
H12 0.067 -0.011 -0.053
H13 -8.064 0.426 -1.929
H14 -0.002 -0.001 0.002
H15 0.000 0.001 0.014
H16 0.007 0.010 0.001
H17 0.000 0.001 -0.009
H18 0.003 -0.009 0.001
H19 -0.004 -0.004 0.000
H20 0.005 -0.004 -0.001
H21 -0.005 0.002 0.002
H22 0.006 -0.004 0.001
H23 0.006 0.000 0.015
H24 0.003 -0.007 0.001

N#Cc1ccc([C@H]2CC[C@H](C(=O)O)C2=O)cc1

Positions:
N1 4.047 -4.004 -2.826
C2 3.256 -3.275 -2.398
C3 2.278 -2.371 -1.865
C4 2.480 -0.992 -1.950
C5 1.531 -0.125 -1.432
C6 0.375 -0.613 -0.817
C7 -0.634 0.353 -0.260
C8 -1.900 -0.198 0.398
C9 -2.443 0.987 1.201
C10 -1.187 1.602 1.807
C11 -1.297 3.065 2.207
O12 -2.353 3.599 2.388
O13 -0.135 3.706 2.377
C14 -0.084 1.303 0.801
O15 1.032 1.769 0.848
C16 0.182 -1.992 -0.746
C17 1.124 -2.870 -1.266
H18 3.267 -0.655 -2.363
H19 1.694 0.941 -1.495
H20 -0.947 1.031 -1.066
H21 -2.613 -0.585 -0.326
H22 -1.639 -1.010 1.082
H23 -2.919 1.716 0.545
H24 -3.171 0.700 1.953
H25 -0.898 1.059 2.715
H26 0.590 3.149 2.042
H27 -0.711 -2.395 -0.290
H28 0.968 -3.938 -1.209

Forces:
N1 0.045 -0.047 -0.030
C2 -0.050 0.068 0.030
C3 -0.076 -0.012 0.037
C4 -5.421 -2.321 2.850
C5 -0.040 -0.067 0.017
C6 -0.016 0.008 0.002
C7 0.005 0.007 0.003
C8 -0.002 -0.038 0.024
C9 0.010 0.018 -0.023
C10 0.001 0.010 0.010
C11 0.056 -0.001 -0.013
O12 -0.027 0.016 0.011
O13 -0.048 -0.005 0.011
C14 0.029 0.016 0.007
O15 -0.035 -0.017 0.000
C16 -0.032 -0.002 0.019
C17 -0.001 -0.050 0.006
H18 5.571 2.395 -2.924
H19 0.006 0.001 -0.005
H20 0.001 -0.004 0.001
H21 -0.003 0.000 0.000
H22 -0.006 0.027 -0.023
H23 0.002 -0.005 0.004
H24 -0.010 -0.007 0.010
H25 0.001 -0.003 0.000
H26 0.019 -0.014 -0.016
H27 0.020 0.009 -0.012
H28 -0.001 0.019 0.002